Relaxed molecules: calculated positions (Å); atoms in the order of the SMILES, hydrogens last

atom x y z
C1 -1.62 3.40 1.54
C2 -0.55 2.98 1.17
C3 0.74 2.45 0.73
C4 0.71 0.99 0.34
C5 -0.41 0.26 0.29
N6 -0.53 -1.06 -0.14
C7 -1.55 -1.83 0.55
C8 0.70 -1.78 -0.42
Si9 1.31 -1.45 -2.17
H10 -2.55 3.79 1.86
H11 1.08 3.05 -0.11
H12 1.46 2.60 1.53
H13 1.67 0.58 0.06
H14 -1.35 0.71 0.57
H15 -1.80 -2.71 -0.04
H16 -2.45 -1.23 0.65
H17 -1.23 -2.14 1.55
H18 1.47 -1.58 0.34
H19 0.48 -2.85 -0.36
H20 2.65 -2.06 -2.35
H21 0.37 -2.09 -3.12
H22 1.40 -0.01 -2.47

Bonds of each atom but hydrogen, with their lengths:
C1: C2 1.21, H10 1.06
C2: C1 1.21, C3 1.46
C3: C2 1.46, C4 1.51, H11 1.09, H12 1.09
C4: C3 1.51, C5 1.34, H13 1.08
C5: C4 1.34, N6 1.39, H14 1.08
N6: C5 1.39, C7 1.45, C8 1.45
C7: N6 1.45, H15 1.09, H16 1.09, H17 1.09
C8: N6 1.45, Si9 1.88, H18 1.10, H19 1.09
Si9: C8 1.88, H20 1.48, H21 1.48, H22 1.47

Double bond: C4=C5
Triple bond: C1#C2

C4=C5 E: C3 and N6 on opposite sides

SMILES: C#CC/C=C/N(C)C[SiH3]

---

atom x y z
C1 2.99 2.15 -1.95
O2 2.94 1.18 -0.93
C3 1.71 0.69 -0.61
C4 1.68 -0.27 0.40
C5 0.48 -0.83 0.80
C6 -0.73 -0.44 0.21
C7 -2.03 -0.99 0.62
C8 -2.26 -1.65 1.77
N9 -3.47 -2.26 2.11
C10 -0.68 0.50 -0.80
C11 0.53 1.07 -1.22
H12 4.04 2.43 -2.05
H13 2.41 3.04 -1.67
H14 2.63 1.76 -2.90
H15 2.61 -0.58 0.86
H16 0.49 -1.59 1.57
H17 -2.86 -0.83 -0.06
H18 -1.47 -1.80 2.49
H19 -4.26 -1.96 1.56
H20 -3.68 -2.25 3.09
H21 -1.60 0.82 -1.28
H22 0.52 1.80 -2.01

Bonds of each atom but hydrogen, with their lengths:
C1: O2 1.41, H12 1.09, H13 1.10, H14 1.09
O2: C1 1.41, C3 1.36
C3: O2 1.36, C4 1.39, C11 1.38
C4: C3 1.39, C5 1.38, H15 1.08
C5: C4 1.38, C6 1.40, H16 1.08
C6: C5 1.40, C7 1.47, C10 1.38
C7: C6 1.47, C8 1.35, H17 1.08
C8: C7 1.35, N9 1.40, H18 1.08
N9: C8 1.40, H19 1.01, H20 1.00
C10: C6 1.38, C11 1.40, H21 1.09
C11: C3 1.38, C10 1.40, H22 1.08

Double bond: C7=C8
Aromatic bonds: C3:C4, C3:C11, C4:C5, C5:C6, C6:C10, C10:C11

C7=C8 E: C6 and N9 on opposite sides

SMILES: COc1ccc(/C=C/N)cc1

---

atom x y z
O1 -2.88 0.26 -0.13
C2 -2.33 -0.03 0.91
C3 -0.89 -0.39 1.05
N4 -0.59 -0.77 2.30
C5 0.67 -1.13 2.57
C6 1.67 -1.11 1.60
C7 1.35 -0.70 0.32
C8 0.05 -0.31 0.01
C9 -0.32 0.16 -1.35
C10 0.71 0.74 -2.28
C11 -0.32 1.63 -1.65
H12 -2.87 -0.07 1.86
H13 0.87 -1.43 3.58
H14 2.67 -1.41 1.86
H15 2.11 -0.69 -0.45
H16 -1.13 -0.38 -1.81
H17 0.61 0.51 -3.33
H18 1.72 0.83 -1.93
H19 -1.12 2.02 -2.25
H20 0.02 2.29 -0.86

Bonds of each atom but hydrogen, with their lengths:
O1: C2 1.21
C2: O1 1.21, C3 1.49, H12 1.09
C3: C2 1.49, N4 1.34, C8 1.40
N4: C3 1.34, C5 1.34
C5: N4 1.34, C6 1.39, H13 1.07
C6: C5 1.39, C7 1.38, H14 1.08
C7: C6 1.38, C8 1.39, H15 1.08
C8: C3 1.40, C7 1.39, C9 1.49
C9: C8 1.49, C10 1.50, C11 1.50, H16 1.08
C10: C9 1.50, C11 1.50, H17 1.08, H18 1.07
C11: C9 1.50, C10 1.50, H19 1.07, H20 1.08

Double bond: O1=C2
Aromatic bonds: C3:N4, C3:C8, N4:C5, C5:C6, C6:C7, C7:C8

SMILES: O=Cc1ncccc1C1CC1

---

atom x y z
C1 0.32 -2.40 4.11
C2 0.39 -1.89 2.69
O3 -0.61 -1.75 2.02
C4 1.77 -1.58 2.16
C5 1.75 -0.90 0.81
N6 1.18 0.44 0.87
C7 1.92 1.44 1.41
O8 2.99 1.29 1.95
C9 0.00 0.73 0.14
O10 0.34 0.82 -1.24
C11 -0.68 0.99 -2.12
C12 -0.31 1.02 -3.47
C13 -1.28 1.19 -4.45
C14 -2.62 1.34 -4.10
C15 -2.98 1.31 -2.76
C16 -2.01 1.14 -1.76
H17 0.69 -1.63 4.79
H18 0.96 -3.27 4.23
H19 -0.71 -2.66 4.36
H20 2.32 -2.52 2.10
H21 2.30 -0.96 2.89
H22 1.17 -1.47 0.09
H23 2.77 -0.82 0.43
H24 1.42 2.42 1.34
H25 -0.41 1.68 0.48
H26 -0.73 -0.07 0.29
H27 0.73 0.90 -3.72
H28 -0.98 1.21 -5.49
H29 -3.37 1.47 -4.86
H30 -4.01 1.42 -2.47
H31 -2.32 1.12 -0.73

Bonds of each atom but hydrogen, with their lengths:
C1: C2 1.51, H17 1.09, H18 1.09, H19 1.09
C2: C1 1.51, O3 1.21, C4 1.51
O3: C2 1.21
C4: C2 1.51, C5 1.51, H20 1.09, H21 1.09
C5: C4 1.51, N6 1.46, H22 1.09, H23 1.09
N6: C5 1.46, C7 1.36, C9 1.42
C7: N6 1.36, O8 1.21, H24 1.10
O8: C7 1.21
C9: N6 1.42, O10 1.42, H25 1.09, H26 1.09
O10: C9 1.42, C11 1.36
C11: O10 1.36, C12 1.40, C16 1.39
C12: C11 1.40, C13 1.39, H27 1.08
C13: C12 1.39, C14 1.39, H28 1.08
C14: C13 1.39, C15 1.39, H29 1.08
C15: C14 1.39, C16 1.40, H30 1.08
C16: C11 1.39, C15 1.40, H31 1.08

Double bonds: C2=O3, C7=O8
Aromatic bonds: C11:C12, C11:C16, C12:C13, C13:C14, C14:C15, C15:C16

SMILES: CC(=O)CCN(C=O)COc1ccccc1